**Acidities (calculated, gas phase, 298.15 K, from a machine-learned potential, ±0.4 kcal/mol)**

**COC=CCC#N**

ion formed	atom	deprotonation enthalpy (kcal/mol)
COC=C[CH-]C#N	C	358.6

**Oc1ccoc1Cl**

ion formed	atom	deprotonation enthalpy (kcal/mol)
[O-]c1ccoc1Cl	O	347.6

**CC(=O)CCN=[N+]=[N-]**

ion formed	atom	deprotonation enthalpy (kcal/mol)
CC(=O)[CH-]CN=[N+]=[N-]	C	354.1
[CH2-]C(=O)CCN=[N+]=[N-]	C	360.4